Conformers, computed (gas phase, atoms numbered as in the SMILES, hydrogens last, from a machine-learned potential, ±0.004 eV):

C=CC[C@H]1C=C[C@@H](c2ccc(OC)cc2)C=C1

| conformer | shape | ΔE (eV) |
| --- | --- | --- |
| 1 | C1-C2-C3-C4 118°; C2-C3-C4-C5 -65°; C6-C7-C8-C9 -127°; C10-C11-O12-C13 1° | 0.000 |
| 2 | C1-C2-C3-C4 118°; C2-C3-C4-C5 -64°; C6-C7-C8-C9 53°; C10-C11-O12-C13 0° | 0.003 |
| 3 | C1-C2-C3-C4 118°; C2-C3-C4-C5 169°; C6-C7-C8-C9 -117°; C10-C11-O12-C13 0° | 0.009 |
| 4 | C1-C2-C3-C4 119°; C2-C3-C4-C5 172°; C6-C7-C8-C9 63°; C10-C11-O12-C13 -1° | 0.014 |
| 5 | C1-C2-C3-C4 117°; C2-C3-C4-C5 170°; C6-C7-C8-C9 58°; C10-C11-O12-C13 0° | 0.015 |

OCn1nccn1

| conformer | shape | ΔE (eV) |
| --- | --- | --- |
| 1 | H8-O1-C2-N3 -67°; O1-C2-N3-N4 73° | 0.000 |
| 2 | H8-O1-C2-N3 180°; O1-C2-N3-N4 88° | 0.147 |

N[C@@H](/C=N/O)[C@@H]1CNC[C@@H](NO)[C@@H]1C(=O)N[C@@H]1OCCS1

| conformer | shape | ΔE (eV) |
| --- | --- | --- |
| 1 | H22-N1-C2-C3 77°; N1-C2-C3-N4 12°; C3-N4-O5-H26 -169°; N1-C2-C6-C7 61°; C9-C10-N11-O12 61°; C2 on C6 axial; N11 on C10 equatorial; C14 on C13 equatorial | 0.000 |
| 2 | H22-N1-C2-C3 171°; N1-C2-C3-N4 -120°; C3-N4-O5-H26 180°; N1-C2-C6-C7 174°; C9-C10-N11-O12 -170°; C2 on C6 equatorial; N11 on C10 axial; C14 on C13 axial | 0.151 |
| 3 | H22-N1-C2-C3 -167°; N1-C2-C3-N4 -137°; C3-N4-O5-H26 -177°; N1-C2-C6-C7 71°; C9-C10-N11-O12 -177°; C2 on C6 equatorial; N11 on C10 axial; C14 on C13 axial | 0.248 |
| 4 | H22-N1-C2-C3 174°; N1-C2-C3-N4 -130°; C3-N4-O5-H26 -179°; N1-C2-C6-C7 -89°; C9-C10-N11-O12 -65°; C2 on C6 axial; N11 on C10 equatorial; C14 on C13 equatorial | 0.278 |
| 5 | H22-N1-C2-C3 158°; N1-C2-C3-N4 -1°; C3-N4-O5-H26 -143°; N1-C2-C6-C7 85°; C9-C10-N11-O12 -59°; C2 on C6 axial; N11 on C10 equatorial; C14 on C13 equatorial; hydrogen bond O5-H···O18 2.17 Å; hydrogen bond N16-H···N1 2.11 Å | 0.313 |

N[C@@H](/C=N/O)[C@@H]1CNC[C@@H](NO)[C@@H]1C(=O)N[C@H]1OCCS1

| conformer | shape | ΔE (eV) |
| --- | --- | --- |
| 1 | H22-N1-C2-C3 54°; N1-C2-C3-N4 -111°; C3-N4-O5-H26 180°; N1-C2-C6-C7 177°; C9-C10-N11-O12 -66°; C2 on C6 equatorial; N11 on C10 axial; C14 on C13 axial; hydrogen bond N16-H···N1 2.06 Å | 0.000 |
| 2 | H22-N1-C2-C3 166°; N1-C2-C3-N4 -118°; C3-N4-O5-H26 -179°; N1-C2-C6-C7 178°; C9-C10-N11-O12 -67°; C2 on C6 axial; N11 on C10 equatorial; C14 on C13 equatorial; hydrogen bond N1-H···O15 2.22 Å; hydrogen bond N11-H···O15 2.18 Å | 0.156 |
| 3 | H22-N1-C2-C3 60°; N1-C2-C3-N4 -116°; C3-N4-O5-H26 -180°; N1-C2-C6-C7 159°; C9-C10-N11-O12 -74°; C2 on C6 axial; N11 on C10 equatorial; C14 on C13 equatorial | 0.207 |
| 4 | H22-N1-C2-C3 59°; N1-C2-C3-N4 -117°; C3-N4-O5-H26 -180°; N1-C2-C6-C7 155°; C9-C10-N11-O12 75°; C2 on C6 axial; N11 on C10 equatorial; C14 on C13 equatorial | 0.235 |

N[C@@H](/C=N/O)[C@H]1CNC[C@@H](NO)[C@@H]1C(=O)N[C@H]1OCCS1

| conformer | shape | ΔE (eV) |
| --- | --- | --- |
| 1 | H22-N1-C2-C3 66°; N1-C2-C3-N4 -121°; C3-N4-O5-H26 180°; N1-C2-C6-C7 -72°; C9-C10-N11-O12 -61° | 0.000 |
| 2 | H22-N1-C2-C3 -23°; N1-C2-C3-N4 5°; C3-N4-O5-H26 179°; N1-C2-C6-C7 -64°; C9-C10-N11-O12 -60° | 0.006 |
| 3 | H22-N1-C2-C3 171°; N1-C2-C3-N4 102°; C3-N4-O5-H26 -149°; N1-C2-C6-C7 46°; C9-C10-N11-O12 -57°; C2 on C6 equatorial; N11 on C10 equatorial; C14 on C13 equatorial; hydrogen bond O5-H···O18 1.94 Å | 0.032 |
| 4 | H22-N1-C2-C3 39°; N1-C2-C3-N4 123°; C3-N4-O5-H26 -178°; N1-C2-C6-C7 38°; C9-C10-N11-O12 51°; C2 on C6 axial; N11 on C10 axial; C14 on C13 axial; hydrogen bond O12-H···N8 1.89 Å; hydrogen bond N16-H···N4 2.07 Å | 0.035 |
| 5 | H22-N1-C2-C3 -78°; N1-C2-C3-N4 20°; C3-N4-O5-H26 -168°; N1-C2-C6-C7 148°; C9-C10-N11-O12 75°; hydrogen bond N1-H···O15 2.13 Å; hydrogen bond O12-H···N8 2.12 Å | 0.111 |

N#Cc1ccc(C[P@@H]S)cc1

| conformer | shape | ΔE (eV) |
| --- | --- | --- |
| 1 | C5-C6-C7-P8 95°; C6-C7-P8-S9 -50°; C7-P8-S9-H17 -123° | 0.000 |
| 2 | C5-C6-C7-P8 97°; C6-C7-P8-S9 -52°; C7-P8-S9-H17 52° | 0.006 |
| 3 | C5-C6-C7-P8 -98°; C6-C7-P8-S9 77°; C7-P8-S9-H17 -112° | 0.016 |
| 4 | C5-C6-C7-P8 94°; C6-C7-P8-S9 -170°; C7-P8-S9-H17 51° | 0.069 |
| 5 | C5-C6-C7-P8 77°; C6-C7-P8-S9 75°; C7-P8-S9-H17 55° | 0.079 |